**Calculated isomers (isolated molecules, 298.15 K)**

**C14H20ClN3O2S (±0.013 eV)**

isomer: ΔH relative to the lowest isomer listed (eV)
NN(CO)[C@H]1[C@@H](/C=C/c2ccoc2)CS[C@H]2NCC[C@]21Cl: 0.000
NN(CO)[C@H]1[C@H](/C=C\c2ccoc2)CS[C@H]2NCC[C@@]21Cl: 0.033
NN(CO)[C@H]1[C@H](/C=C/c2ccoc2)CS[C@@H]2NCC[C@]21Cl: 0.092
NN(CO)[C@H]1[C@@H](/C=C/c2ccoc2)CS[C@@H]2NCC[C@]21Cl: 0.100

**C12H15NO (±0.03 eV)**

Cc1ccc(C[C@H](CO)CC#N)cc1: 0.000
N#CC[C@H](CO)CCc1ccccc1: 0.155
C=C(C)[C@H](C=O)Cc1ccc(N)cc1: 0.510
C=CC[C@H](C=O)Cc1ccc(N)cc1: 0.631
C=C[C@H](CC=O)Cc1ccc(N)cc1: 0.632
C=CC[C@H](CC=O)c1ccc(N)cc1: 0.651
O=C[C@H](Cc1ccncc1)C1CCC1: 1.089
O=CC[C@H](Cc1ccncc1)C1CC1: 1.119
O=CC[C@H](CC1CC1)c1ccncc1: 1.169
CC#CC[C@H](CN)Oc1ccccc1: 1.855
CC#C[C@H](CN)COc1ccccc1: 1.939
C#CCC[C@H](CN)Oc1ccccc1: 2.029

**C14H17N5O (±0.04 eV)**

CN[C@H]1CCc2ccnc(C(=O)Nc3c[nH]cn3)c2C1: 0.000
O=C(Nc1cn[nH]c1)[C@H]1CCC[C@H]1Nc1ccncc1: 0.755
OCCc1ccc2c(c1)N(CNc1cnccn1)CN2: 1.449
O=C(C#C[C@]12CCCCN[C@H]1NCC2)c1cnncn1: 4.087

**C7H8F2O3 (±0.01 eV)**

COC(=O)/C=C/C(=O)CC(F)F: 0.000
COC(=O)/C=C\C(=O)CC(F)F: 0.123

**C9H8O (±0.02 eV)**

OCC#Cc1ccccc1: 0.000
CC#C/C=C/c1ccco1: 0.715

**C13H13NO3 (±0.012 eV)**

CC(=O)[C@H]1C(=O)NC(=O)[C@@H]1Cc1ccccc1: 0.000
CC(=O)[C@H]1C(=O)NC(=O)[C@H]1Cc1ccccc1: 0.096